Geometry (calculated, isolated molecules, Å, at the energy minimum)

**C#C[C@@H]1C[C@](F)(B(O)O)[C@@]2(C#C)S[C@@H](Oc3nccs3)C[C@@H]12, C14H13BFNO3S2**

35
C#C[C@@H]1C[C@](F)(B(O)O)[C@@]2(C#C)S[C@@H](Oc3nccs3)C[C@@H]12 C14H13BFNO3S2
C -2.69 -1.45 2.88
H -4.59 1.29 -0.03
C -0.86 -0.35 1.29
C -0.83 1.20 1.32
H -3.42 -1.89 3.51
C -1.98 0.60 -3.38
C -1.87 -0.94 2.16
H -2.47 3.79 -0.80
O -3.68 1.01 0.07
C 1.23 -1.25 -0.84
C 5.16 -0.42 -0.24
H 6.42 -0.56 1.55
C -1.23 1.67 -0.08
H 0.18 1.55 1.50
H -1.48 1.61 2.09
H -0.15 -2.71 -0.08
C -1.42 0.56 -2.31
O 1.91 -1.48 0.41
C -0.78 0.52 -1.01
H 0.11 -0.72 1.60
C -0.17 -1.83 -0.72
H 1.83 -1.71 -1.62
C 5.47 -0.68 1.06
S 4.09 -1.28 1.89
B -2.79 1.98 -0.23
S 1.06 0.52 -1.21
C -1.09 -0.75 -0.20
H 5.84 -0.03 -0.97
C 3.20 -1.13 0.41
N 3.85 -0.67 -0.61
F -0.55 2.85 -0.41
H -2.14 -1.01 -0.35
H -2.46 0.63 -4.33
O -3.21 3.21 -0.61
H -0.49 -2.14 -1.71

Rotational constants (GHz): 0.462, 0.161, 0.145

**C#C[C@@H]1C[C@@](F)(OC)CS1, C7H9FOS**

19
C#C[C@@H]1C[C@@](F)(OC)CS1 C7H9FOS
H -0.28 0.92 1.78
C 1.64 3.71 -0.09
O -1.40 -0.79 0.33
H -3.04 -1.88 -0.09
H -0.80 1.67 -0.45
H -1.59 -2.86 0.21
H 1.40 0.54 1.33
C 1.01 2.68 -0.18
S 0.84 0.39 -1.66
C -0.04 -0.82 0.54
F 0.24 -1.75 1.52
H 0.37 -1.95 -1.28
C 0.37 0.57 0.98
C -1.97 -1.95 -0.26
H 2.19 4.61 -0.02
C 0.25 1.44 -0.26
H 1.79 -1.42 -0.37
H -1.79 -1.97 -1.33
C 0.79 -1.14 -0.69

Rotational constants (GHz): 2.135, 0.770, 0.701